## (Cu2S)3 clusters (±0.5 kcal/mol), computed

isomer  shape    neighbours per atom  relative energy (kcal/mol)
A       round    2.7                  0
B       compact  2.0                  1
C       compact  2.4                  2

Isomer A (Å):
Cu (2.12, -0.07, 0.38); Cu (2.00, -1.09, -1.69); Cu (0.33, 1.57, -0.32); S (-1.55, 0.37, -0.92); Cu (-0.32, -0.61, 0.78); Cu (0.21, 0.56, -2.39); S (1.24, -2.21, 0.19); Cu (-0.44, -1.63, -1.30); S (2.26, 1.21, -1.54)

Neighbours:
Cu: 6 with 2 S
S: 3 with 4 Cu

Isomer B (Å):
9
Cu6S3
Cu      2.800     -1.333      0.221
Cu      2.710     -3.059     -1.609
Cu      1.571      0.427     -1.389
S       1.741     -3.246      0.317
Cu      1.493     -1.314     -3.206
Cu      3.764     -0.648     -2.001
S      -0.244     -0.405     -2.288
Cu      0.506     -2.006     -0.997
S       3.464      0.682     -0.320

Neighbours:
Cu: 3 with 2 S, 3 with 1 S
S: 3 with 3 Cu

Isomer C (Å):
atom,x,y,z
Cu,2.171,-3.436,-1.962
Cu,1.337,-1.046,-4.777
S,2.891,-0.175,-6.061
Cu,2.509,-1.201,-2.571
S,4.231,-2.781,-2.877
Cu,2.366,-3.212,-4.282
S,0.498,-2.287,-3.140
Cu,2.680,-2.215,-6.649
Cu,3.976,-1.389,-4.586

Neighbours:
Cu: 5 with 2 S, 1 with 1 S
S: 2 with 4 Cu, 1 with 3 Cu

* * *

## (MgCO3)2 clusters (from a machine-learned potential, ±0.5 kcal/mol)

| isomer | shape | neighbours per atom | relative energy (kcal/mol) |
| --- | --- | --- | --- |
| A | compact | 2.8 | 0 |
| B | long | 2.6 | 13 |
| C | long | 2.4 | 18 |
| D | flat | 2.4 | 21 |
| E | long | 2.6 | 35 |
| F | flattened | 2.4 | 40 |
| G | long | 2.4 | 43 |
| H | flattened | 2.2 | 43 |

Isomer A (Å):
atom,x,y,z
Mg,0.934,2.343,-2.756
O,-0.078,1.411,-1.287
O,-0.577,3.545,-3.372
C,-0.246,2.592,-0.845
O,-1.336,3.132,-0.471
C,0.437,4.388,-3.578
O,1.529,3.850,-3.949
Mg,-0.747,4.635,-1.670
O,0.768,3.434,-1.055
O,0.265,5.569,-3.136

Neighbours:
C: 2 with 3 O
Mg: 2 with 4 O
O: 4 with 1 C and 1 Mg, 2 with 1 C and 2 Mg

Isomer B (Å):
O (0.22, -0.86, -0.82); Mg (1.00, 0.68, 0.35); O (-1.78, 1.52, -1.19); O (0.17, 2.37, -0.39); O (0.95, -2.88, -0.11); C (-0.91, 1.72, -0.28); Mg (-1.56, -0.36, -0.64); O (-1.00, 0.91, 0.79); C (1.06, -1.69, -0.07); O (1.89, -0.96, 0.64)

Neighbours:
C: 2 with 3 O
Mg: 1 with 4 O, 1 with 3 O
O: 3 with 1 C and 1 Mg, 2 with 1 C and 2 Mg, 1 with 1 C

Isomer C (Å):
10
C2Mg2O6
O      -0.354     -1.794     -1.057
Mg      0.777      0.972      0.004
O      -2.493      0.897     -0.755
O      -0.669      2.246     -0.510
O       1.684     -2.676     -1.274
C      -1.448      1.307     -0.167
Mg     -1.765     -0.914     -0.353
O      -0.974      0.492      0.799
C       0.983     -1.723     -1.041
O       1.480     -0.516     -0.755

Neighbours:
C: 2 with 3 O
Mg: 2 with 3 O
O: 4 with 1 C and 1 Mg, 1 with 1 C, 1 with 1 C and 2 Mg

* * *

## SO3 clusters (±0.05 eV)

| isomer | shape | neighbours per atom | relative energy (eV) |
| --- | --- | --- | --- |
| A | flat | 1.5 | 0.0 |
| B | long | 2.0 | 2.8 |
| C | flat | 1.5 | 3.8 |
| D | flat | 1.5 | 4.0 |
| E | flattened | 2.0 | 6.9 |
| F | flat | 1.5 | 9.2 |

Isomer A (Å):
4
SO3
O      -0.074     -0.025      0.374
O       0.968     -0.872     -1.680
O      -0.751     -2.200     -0.539
S       0.048     -1.032     -0.615

Neighbours:
O: 3 with 1 S
S: 1 with 3 O

Isomer B (Å):
O -1.010 -0.231 -0.933
S -0.729 -1.023 0.462
O -1.651 -2.081 0.703
O -1.438 0.441 0.381

Neighbours:
O: 2 with 1 O and 1 S, 1 with 1 S
S: 1 with 3 O

Isomer C (Å):
4
SO3
O      -0.406     -0.284      1.171
O      -0.893      0.220     -1.462
S       0.145     -0.758     -1.238
O       0.361     -0.990      0.378

Neighbours:
O: 1 with 1 O, 1 with 1 S, 1 with 1 O and 1 S
S: 1 with 2 O